## Isomers (calculated, gas phase, 298.15 K)

### C8H15NO2 (±0.5 kcal/mol)

isomer,enthalpy above the lowest of these (kcal/mol)
CC(=O)N[C@H]1CO[C@@H]1C(C)C,26.3
CC(=O)C[C@H](C)CNC(C)=O,0.0

### C10H13NO (±0.2 kcal/mol)

isomer,enthalpy above the lowest of these (kcal/mol)
NC[C@H]1O[C@H]1Cc1ccccc1,1.2
NC[C@H]1O[C@@H]1Cc1ccccc1,0.0

### C13H12ClN (±0.2 kcal/mol)

isomer,enthalpy above the lowest of these (kcal/mol)
N#CC/C=C\[C@H]1C[C@H]1c1ccc(Cl)cc1,0.5
N#CC/C=C/[C@H]1C[C@@H]1c1ccc(Cl)cc1,0.5
N#CC/C=C\[C@H]1C[C@@H]1c1ccc(Cl)cc1,0.2
N#CC/C=C/[C@H]1C[C@H]1c1ccc(Cl)cc1,0.0

### C10H13FO3 (±0.6 kcal/mol)

isomer,enthalpy above the lowest of these (kcal/mol)
OCCOCOCc1ccc(F)cc1,18.8
C[C@H](CCF)OC(=O)Cc1ccco1,3.3
OCC[C@H](O)[C@H](O)c1ccc(F)cc1,0.0